# Calculated conformers (gas phase, atoms numbered as in the SMILES, hydrogens last, from a machine-learned potential, ±0.4 kJ/mol)

## COc1ccc([C@@H](N)C(=O)NCS(C)(=O)=O)cc1

| conformer | shape | relative energy (kJ/mol) |
| --- | --- | --- |
| 1 | C1-O2-C3-C4 0°; C5-C6-C7-N8 146°; C6-C7-N8-H25 -167°; C6-C7-C9-O10 81°; C7-C9-N11-C12 165° | 0.0 |
| 2 | C1-O2-C3-C4 -180°; C5-C6-C7-N8 -44°; C6-C7-N8-H25 -45°; C6-C7-C9-O10 78°; C7-C9-N11-C12 165° | 0.1 |
| 3 | C1-O2-C3-C4 -180°; C5-C6-C7-N8 -36°; C6-C7-N8-H25 -74°; C6-C7-C9-O10 -164°; C7-C9-N11-C12 173° | 10.4 |
| 4 | C1-O2-C3-C4 1°; C5-C6-C7-N8 98°; C6-C7-N8-H25 38°; C6-C7-C9-O10 42°; C7-C9-N11-C12 -175° | 13.9 |

## C[C@@H](COCc1cncc2ccncc12)n1nnc(N)n1

| conformer | shape | relative energy (kJ/mol) |
| --- | --- | --- |
| 1 | C1-C2-C3-O4 66°; C2-C3-O4-C5 -174°; C3-O4-C5-C6 -55°; O4-C5-C6-C7 125°; C1-C2-N16-N17 11°; hydrogen bond N20-H···N13 2.19 Å | 0.0 |
| 2 | C1-C2-C3-O4 52°; C2-C3-O4-C5 143°; C3-O4-C5-C6 -74°; O4-C5-C6-C7 115°; C1-C2-N16-N17 -8° | 1.0 |
| 3 | C1-C2-C3-O4 -171°; C2-C3-O4-C5 -93°; C3-O4-C5-C6 -62°; O4-C5-C6-C7 122°; C1-C2-N16-N17 127° | 6.6 |
| 4 | C1-C2-C3-O4 -167°; C2-C3-O4-C5 -90°; C3-O4-C5-C6 -62°; O4-C5-C6-C7 123°; C1-C2-N16-N17 125° | 7.7 |
| 5 | C1-C2-C3-O4 -175°; C2-C3-O4-C5 -173°; C3-O4-C5-C6 -64°; O4-C5-C6-C7 121°; C1-C2-N16-N17 113° | 9.0 |

## C[Si](C)(C)O/C=C/CC#N

| conformer | shape | relative energy (kJ/mol) |
| --- | --- | --- |
| 1 | C1-Si2-O5-C6 -60°; Si2-O5-C6-C7 180°; C6-C7-C8-C9 0° | 0.0 |
| 2 | C1-Si2-O5-C6 172°; Si2-O5-C6-C7 14°; C6-C7-C8-C9 120° | 3.4 |
| 3 | C1-Si2-O5-C6 -179°; Si2-O5-C6-C7 179°; C6-C7-C8-C9 119° | 3.8 |
| 4 | C1-Si2-O5-C6 -174°; Si2-O5-C6-C7 -10°; C6-C7-C8-C9 -1° | 4.0 |

## C[Si](C)(C)O/C=C\CC#N

| conformer | shape | relative energy (kJ/mol) |
| --- | --- | --- |
| 1 | C1-Si2-O5-C6 67°; Si2-O5-C6-C7 138°; C6-C7-C8-C9 -63° | 0.0 |
| 2 | C1-Si2-O5-C6 -61°; Si2-O5-C6-C7 -174°; C6-C7-C8-C9 121° | 0.6 |
| 3 | C1-Si2-O5-C6 64°; Si2-O5-C6-C7 180°; C6-C7-C8-C9 -121° | 0.8 |
| 4 | C1-Si2-O5-C6 -57°; Si2-O5-C6-C7 -150°; C6-C7-C8-C9 115° | 0.9 |

## O=C(Nc1nnn[nH]1)N[C@@H]1C[C@@H]2CCCS[C@H]2CCN1

| conformer | shape | relative energy (kJ/mol) |
| --- | --- | --- |
| 1 | O1-C2-N3-C4 3°; C2-N3-C4-N5 177°; O1-C2-N9-C10 10°; C2-N9-C10-C11 -77°; C11 on C12 equatorial; C18 on C17 equatorial; hydrogen bond N8-H···O1 2.12 Å | 0.0 |
| 2 | O1-C2-N3-C4 3°; C2-N3-C4-N5 176°; O1-C2-N9-C10 17°; C2-N9-C10-C11 -163°; C11 on C12 equatorial; C18 on C17 equatorial; hydrogen bond N8-H···O1 2.11 Å | 7.6 |
| 3 | O1-C2-N3-C4 1°; C2-N3-C4-N5 177°; O1-C2-N9-C10 153°; C2-N9-C10-C11 -170°; hydrogen bond N3-H···N20 1.94 Å; hydrogen bond N8-H···O1 2.12 Å | 9.6 |
| 4 | O1-C2-N3-C4 2°; C2-N3-C4-N5 176°; O1-C2-N9-C10 157°; C2-N9-C10-C11 -163°; hydrogen bond N3-H···N20 2.01 Å; hydrogen bond N8-H···O1 2.11 Å | 13.4 |
| 5 | O1-C2-N3-C4 -3°; C2-N3-C4-N5 -177°; O1-C2-N9-C10 -7°; C2-N9-C10-C11 -77°; hydrogen bond N8-H···O1 2.11 Å | 14.0 |

## O=C(Nc1nnn[nH]1)N[C@@H]1C[C@H]2CCCS[C@H]2CCN1

| conformer | shape | relative energy (kJ/mol) |
| --- | --- | --- |
| 1 | O1-C2-N3-C4 0°; C2-N3-C4-N5 179°; O1-C2-N9-C10 3°; C2-N9-C10-C11 -171°; C11 on C12 equatorial; C18 on C17 axial; hydrogen bond N8-H···O1 2.12 Å | 0.0 |
| 2 | O1-C2-N3-C4 -177°; C2-N3-C4-N5 -2°; O1-C2-N9-C10 2°; C2-N9-C10-C11 -172°; C11 on C12 equatorial; C18 on C17 axial; hydrogen bond N9-H···N5 1.97 Å | 7.6 |
| 3 | O1-C2-N3-C4 0°; C2-N3-C4-N5 178°; O1-C2-N9-C10 153°; C2-N9-C10-C11 -170°; hydrogen bond N3-H···N20 1.95 Å; hydrogen bond N8-H···O1 2.12 Å | 13.6 |
| 4 | O1-C2-N3-C4 1°; C2-N3-C4-N5 178°; O1-C2-N9-C10 1°; C2-N9-C10-C11 62°; C11 on C12 equatorial; C18 on C17 axial; hydrogen bond N8-H···O1 2.11 Å | 13.8 |
| 5 | O1-C2-N3-C4 3°; C2-N3-C4-N5 175°; O1-C2-N9-C10 161°; C2-N9-C10-C11 -164°; hydrogen bond N3-H···N20 1.97 Å; hydrogen bond N8-H···O1 2.10 Å | 14.0 |